## Bond dissociation enthalpy by substituent (calculated, gas phase, 298.15 K, ±0.02 eV)

substituent: molecule; product; bond dissociation enthalpy (eV)
4-methoxyphenyl: C#C[SiH2]Cc1ccc(OC)cc1; C#C[SiH2][CH]c1ccc(OC)cc1 + [H]; 3.792
4-fluorophenyl: C#C[SiH2]Cc1ccc(F)cc1; C#C[SiH2][CH]c1ccc(F)cc1 + [H]; 3.840
hydroxy: C#C[SiH2]CO; C#C[SiH2][CH]O + [H]; 3.852
ethynyl: C#CC[SiH2]C#C; C#C[CH][SiH2]C#C + [H]; 3.858
4-pyridyl: C#C[SiH2]Cc1ccncc1; C#C[SiH2][CH]c1ccncc1 + [H]; 3.918
phenoxy: C#C[SiH2]COc1ccccc1; C#C[SiH2][CH]Oc1ccccc1 + [H]; 3.983
tert-butyl: C#C[SiH2]CC(C)(C)C; C#C[SiH2][CH]C(C)(C)C + [H]; 4.216
H: C#C[SiH2]C; C#C[SiH2][CH2] + [H]; 4.418

ethyl: CCc1coc(C=O)n1; CCc1[c]oc(C=O)n1 + [H]; 5.253
H: O=Cc1ncco1; O=Cc1nc[c]o1 + [H]; 5.265
acetyl: CC(=O)c1coc(C=O)n1; CC(=O)c1[c]oc(C=O)n1 + [H]; 5.310
formyl: O=Cc1coc(C=O)n1; O=Cc1[c]oc(C=O)n1 + [H]; 5.310
methoxy: COc1coc(C=O)n1; COc1[c]oc(C=O)n1 + [H]; 5.314
carbamoyl: NC(=O)c1coc(C=O)n1; NC(=O)c1[c]oc(C=O)n1 + [H]; 5.336
chloro: O=Cc1nc(Cl)co1; O=Cc1nc(Cl)[c]o1 + [H]; 5.337
methylsulfonyl: CS(=O)(=O)c1coc(C=O)n1; CS(=O)(=O)c1[c]oc(C=O)n1 + [H]; 5.365

4-methylphenyl: Cc1ccc(C(CO)Cc2cccs2)cc1; Cc1ccc([CH]CO)cc1 + [CH2]c1cccs1; 2.801
acetyl: CC(=O)C(CO)Cc1cccs1; CC(=O)[CH]CO + [CH2]c1cccs1; 2.974
dimethylphosphino: CP(C)C(CO)Cc1cccs1; CP(C)[CH]CO + [CH2]c1cccs1; 3.004
isopropyl: CC(C)C(CO)Cc1cccs1; CC(C)[CH]CO + [CH2]c1cccs1; 3.196
cyclobutyl: OCC(Cc1cccs1)C1CCC1; OC[CH]C1CCC1 + [CH2]c1cccs1; 3.247
H: OCCCc1cccs1; [CH2]CO + [CH2]c1cccs1; 3.284